Computed positions (Å) and forces (eV/Å, ±0.009), a distorted molecule. Atoms in the order of the SMILES, hydrogens last

## C[Si](C)(C)[C@@H](c1ccccc1)C1CC1

Energy above the relaxed shape: 0.40 eV

{"atoms": ["C", "Si", "C", "C", "C", "C", "C", "C", "C", "C", "C", "C", "C", "C", "H", "H", "H", "H", "H", "H", "H", "H", "H", "H", "H", "H", "H", "H", "H", "H", "H", "H", "H", "H"],
 "positions": [[-1.47, 0.96, 2.66], [-0.83, -0.29, 1.43], [-2.25, -1.14, 0.62], [0.27, -1.5, 2.31], [0.21, 0.61, 0.14], [0.87, -0.33, -0.83], [0.25, -0.84, -1.93], [0.88, -1.78, -2.76], [2.15, -2.25, -2.48], [2.77, -1.73, -1.36], [2.18, -0.81, -0.51], [-0.6, 1.69, -0.59], [0.01, 2.82, -1.35], [-0.69, 3.09, -0.06], [-2.07, 0.45, 3.47], [-0.64, 1.51, 3.16], [-2.12, 1.7, 2.18], [-2.93, -0.47, 0.12], [-1.87, -1.88, -0.12], [-2.8, -1.7, 1.34], [-0.28, -2.06, 3.09], [1.13, -1.02, 2.79], [0.65, -2.24, 1.61], [1.0, 1.15, 0.68], [-0.75, -0.49, -2.2], [0.32, -2.16, -3.68], [2.66, -2.96, -3.11], [3.81, -2.08, -1.1], [2.71, -0.42, 0.36], [-1.54, 1.29, -1.05], [-0.37, 3.12, -2.25], [1.1, 2.8, -1.3], [-1.63, 3.59, -0.12], [-0.12, 3.28, 0.83]],
 "forces": [[-0.29, 0.08, 0.95], [0.13, 0.4, 0.3], [0.53, -0.58, -0.78], [0.18, -0.4, 0.29], [0.11, 1.17, -0.71], [1.64, -0.25, 2.02], [-1.04, -0.19, -1.48], [-1.1, -0.67, -1.49], [-0.44, 0.55, 0.16], [2.41, -0.8, 0.89], [-1.16, 0.52, -0.73], [-1.77, -1.32, -0.3], [2.28, -0.97, 1.72], [-0.13, -0.09, 0.29], [0.62, 0.48, -0.81], [-0.45, -0.34, -0.27], [0.09, -0.12, 0.09], [-0.17, 0.26, -0.18], [-0.17, 0.36, 0.21], [-0.44, -0.35, 0.57], [0.06, 0.21, -0.13], [-0.22, -0.06, -0.13], [0.09, -0.02, -0.04], [-0.07, -0.22, 0.0], [0.49, -0.21, 0.15], [0.82, 0.54, 1.32], [-0.04, -0.07, -0.08], [-1.2, 0.39, -0.33], [-0.13, -0.15, -0.21], [0.83, 0.53, 0.49], [-0.95, 0.64, -1.73], [-0.21, 0.28, -0.15], [-0.41, 0.21, 0.09], [0.12, 0.2, -0.03]]}